# Electron affinities of radicals (computed, gas phase, 298.15 K, from a machine-learned potential, ±0.5 kcal/mol)

radical	anion	electron affinity (kcal/mol)
CN(C)c1ncc(C([O])=O)cn1	CN(C)c1ncc(C(=O)[O-])cn1	86.6